## Electron affinities of radicals (computed, isolated molecules, 298.15 K, ±0.6 kcal/mol)

{"radical": "CC(C[CH]C(N)=O)P(C)(C)=O", "anion": "CC(C[CH-]C(N)=O)P(C)(C)=O", "electron_affinity_kcal_per_mol": 43.4}
{"radical": "CC(CCC([NH])=O)P(C)(C)=O", "anion": "CC(CCC([NH-])=O)P(C)(C)=O", "electron_affinity_kcal_per_mol": 73.2}
{"radical": "CC(C)c1cccc([N]C(=O)CC=O)c1", "anion": "CC(C)c1cccc([N-]C(=O)CC=O)c1", "electron_affinity_kcal_per_mol": 70.7}
{"radical": "CC(C)c1cccc(NC(=O)[CH]C=O)c1", "anion": "CC(C)c1cccc(NC(=O)[CH-]C=O)c1", "electron_affinity_kcal_per_mol": 73.5}
{"radical": "COC1=C[N]c2cc(Cl)ccc21", "anion": "COc1c[n-]c2cc(Cl)ccc12", "electron_affinity_kcal_per_mol": 53.5}
{"radical": "[CH2]C(=O)NCc1scnc1C=O", "anion": "[CH2-]C(=O)NCc1scnc1C=O", "electron_affinity_kcal_per_mol": 45.9}
{"radical": "CC(=O)[N]Cc1scnc1C=O", "anion": "CC(=O)[N-]Cc1scnc1C=O", "electron_affinity_kcal_per_mol": 74.0}
{"radical": "[O]P(=O)(O)OCC(=O)OCC1CC1", "anion": "O=C(COP(=O)([O-])O)OCC1CC1", "electron_affinity_kcal_per_mol": 101.0}
{"radical": "NC[C](O)C(=O)OCc1ccccc1", "anion": "NC[C-](O)C(=O)OCc1ccccc1", "electron_affinity_kcal_per_mol": 35.9}
{"radical": "NCC([O])C(=O)OCc1ccccc1", "anion": "NCC([O-])C(=O)OCc1ccccc1", "electron_affinity_kcal_per_mol": 58.2}
{"radical": "[CH2]C(=O)NCNC(=O)NCCc1ccccc1", "anion": "[CH2-]C(=O)NCNC(=O)NCCc1ccccc1", "electron_affinity_kcal_per_mol": 51.3}
{"radical": "CC(=O)[N]CNC(=O)NCCc1ccccc1", "anion": "CC(=O)[N-]CNC(=O)NCCc1ccccc1", "electron_affinity_kcal_per_mol": 78.1}
{"radical": "CC(=O)NC[N]C(=O)NCCc1ccccc1", "anion": "CC(=O)NC[N-]C(=O)NCCc1ccccc1", "electron_affinity_kcal_per_mol": 70.1}
{"radical": "CC(=O)NCNC(=O)[N]CCc1ccccc1", "anion": "CC(=O)NCNC(=O)[N-]CCc1ccccc1", "electron_affinity_kcal_per_mol": 67.8}